Bond strengths, computed (isolated molecules, 298.15 K, ±0.5 kcal/mol)

[N-]=[N+]=Cc1ccc(S)cc1:

bond	radicals formed	bond dissociation enthalpy (kcal/mol)
S-H	[N-]=[N+]=Cc1ccc([S])cc1 + [H]	77.3
C-S	[N-]=[N+]=Cc1cc[c]cc1 + [SH]	88.0
C-H	[N-]=[N+]=[C]c1ccc(S)cc1 + [H]	92.8
C-C	[CH]=[N+]=[N-] + Sc1cc[c]cc1	104.4
C-H	[N-]=[N+]=Cc1c[c]c(S)cc1 + [H]	112.8
C-H	[N-]=[N+]=Cc1[c]cc(S)cc1 + [H]	113.1

CS(=O)(=O)C(=C=O)CC1CCC1:

bond	radicals formed	bond dissociation enthalpy (kcal/mol)
C-S	[CH3] + O=C=C(CC1CCC1)[S](=O)=O	72.2
C-S	C[S](=O)=O + O=C=[C]CC1CCC1	72.9
C-C	[CH2]C(=C=O)S(C)(=O)=O + [CH]1CCC1	83.0
C-H	CS(=O)(=O)C(=C=O)[CH]C1CCC1 + [H]	91.0
C-C	CS(=O)(=O)[C]=C=O + [CH2]C1CCC1	95.6
C-H	CS(=O)(=O)C(=C=O)C[C]1CCC1 + [H]	99.2
C-H	CS(=O)(=O)C(=C=O)CC1C[CH]C1 + [H]	100.1
C-H	CS(=O)(=O)C(=C=O)CC1[CH]CC1 + [H]	100.4
C-H	[CH2]S(=O)(=O)C(=C=O)CC1CCC1 + [H]	103.4